Acidities of C=C(CN)COC=CCC(=O)O (computed, gas phase, 298.15 K, from a machine-learned potential, ±0.5 kcal/mol)

ion formed	atom	deprotonation enthalpy (kcal/mol)
C=C(CN)COC=CCC(=O)[O-]	O	337.6
C=C(CN)COC=C[CH-]C(=O)O	C	355.5